**Calculated geometry and vibrations (isolated molecules, Å, at the energy minimum)**

Cc1ccc([C@@H](Br)Cc2ccc(Cl)cc2)cc1, C15H14BrCl

Harmonic vibrations (cm^-1): 18, 27, 32, 46, 52, 76, 135, 142, 161, 184, 259, 280, 332, 350, 376, 411, 411, 416, 428, 504, 521, 546, 637, 643, 657, 694, 729, 733, 759, 822, 831, 835, 841, 851, 861, 956, 961, 969, 982, 985, 1010, 1036, 1038, 1051, 1065, 1119, 1120, 1132, 1173, 1197, 1199, 1203, 1227, 1236, 1246, 1308, 1318, 1335, 1338, 1342, 1377, 1418, 1438, 1445, 1490, 1497, 1502, 1531, 1554, 1621, 1624, 1646, 1664, 3040, 3058, 3102, 3107, 3117, 3129, 3168, 3170, 3173, 3183, 3184, 3187, 3210, 3212
Zero-point energy: 646 kJ/mol
Entropy at 298.15 K (vibrations below 60 cm^-1 counted as 60): 550.1 J/(mol K)
Rotational constants (GHz): 0.406, 0.198, 0.143

31
Cc1ccc([C@@H](Br)Cc2ccc(Cl)cc2)cc1 C15H14BrCl
H -2.821 -0.944 -1.883
C -0.424 1.588 2.273
H -2.434 0.606 -1.145
H 1.769 2.785 3.308
H 2.129 1.378 -2.269
C 1.754 -0.512 -3.205
Br -3.786 -1.247 0.839
C -0.745 -0.426 -1.981
H -1.656 -2.127 -0.038
C 1.420 0.575 -2.409
C 1.038 -0.305 2.228
C -0.382 -1.505 -2.785
H 1.462 1.627 4.596
C -1.332 0.913 1.472
H -1.083 -2.316 -2.939
C 0.128 -0.987 1.426
C -2.080 -0.416 -1.283
Cl 3.308 -0.562 -3.969
H 1.140 -2.392 -4.029
C 0.863 -1.558 -3.401
C 0.172 0.609 -1.800
H -2.263 1.390 1.192
H -0.648 2.594 2.602
C -1.976 -1.095 0.084
C -1.062 -0.385 1.035
H -0.088 1.450 -1.170
C 0.778 0.991 2.662
H 0.355 -1.990 1.089
C 1.746 1.723 3.547
H 2.754 1.326 3.439
H 1.963 -0.788 2.515

C#CCCC(=O)/C=C/Cc1ccccc1, C14H14O

Harmonic vibrations (cm^-1): 18, 27, 47, 69, 76, 81, 151, 175, 190, 211, 253, 333, 335, 393, 410, 459, 502, 535, 537, 577, 629, 643, 649, 682, 712, 746, 769, 815, 821, 859, 866, 932, 955, 968, 987, 1006, 1011, 1015, 1023, 1035, 1051, 1077, 1101, 1173, 1184, 1197, 1200, 1206, 1234, 1266, 1316, 1318, 1334, 1334, 1363, 1378, 1407, 1468, 1475, 1484, 1489, 1536, 1634, 1656, 1690, 1733, 2176, 3026, 3046, 3062, 3071, 3086, 3115, 3156, 3172, 3172, 3180, 3188, 3198, 3209, 3465
Zero-point energy: 623 kJ/mol
Entropy at 298.15 K (vibrations below 60 cm^-1 counted as 60): 514.6 J/(mol K)
Rotational constants (GHz): 1.713, 0.209, 0.199

29
C#CCCC(=O)/C=C/Cc1ccccc1 C14H14O
H -3.637 -3.214 1.291
O 2.310 -0.232 1.552
C 3.898 4.881 0.985
C 0.382 -0.009 0.251
C -2.014 -1.207 -0.916
H 4.135 5.902 0.818
H -2.525 0.866 -0.812
C -0.437 0.729 -0.506
H -1.618 0.429 -2.235
C 2.000 1.958 0.669
C -1.519 -2.194 -1.766
H 3.182 2.120 2.461
H -3.163 -0.831 0.855
H -2.750 -4.953 -0.231
H 0.175 -1.053 0.449
H 1.184 2.595 1.014
C -1.698 0.241 -1.161
C -3.042 -2.932 0.434
H -1.394 -4.292 -2.193
C 3.292 2.317 1.395
C -1.782 -3.538 -1.523
H 2.105 2.148 -0.401
H 4.101 1.677 1.048
C 1.617 0.507 0.878
H -0.201 1.772 -0.685
C -2.545 -3.909 -0.421
H -0.924 -1.908 -2.624
C 3.643 3.720 1.183
C -2.776 -1.590 0.187

COC(CF)(CC(=O)O)OC, C6H11FO4

Harmonic vibrations (cm^-1): 16, 66, 96, 106, 131, 146, 183, 210, 242, 282, 294, 347, 379, 386, 457, 528, 560, 626, 661, 690, 805, 876, 911, 946, 1071, 1092, 1103, 1112, 1146, 1183, 1186, 1202, 1216, 1227, 1242, 1292, 1323, 1352, 1418, 1444, 1458, 1469, 1479, 1500, 1510, 1514, 1521, 1525, 1825, 3030, 3031, 3083, 3089, 3101, 3103, 3141, 3146, 3150, 3170, 3773
Zero-point energy: 468 kJ/mol
Entropy at 298.15 K (vibrations below 60 cm^-1 counted as 60): 458.1 J/(mol K)
Rotational constants (GHz): 1.357, 0.817, 0.769

22
COC(CF)(CC(=O)O)OC C6H11FO4
C -0.271 0.230 1.296
C 1.415 -1.932 0.404
H 1.034 -0.721 -2.375
H -1.524 -0.815 -1.747
H 1.317 -2.019 1.487
O 0.728 0.576 -0.779
O -1.386 2.306 0.701
H 0.063 0.726 -2.747
H 0.715 0.147 1.747
H 2.177 -1.190 0.165
O 0.175 -1.609 -0.207
O -0.340 2.128 2.668
H 1.802 0.879 -2.456
F -2.525 -0.759 -0.012
C -0.733 1.651 1.468
C -1.562 -0.212 -0.842
H -0.951 -0.409 1.859
H -1.836 0.816 -1.053
H -0.703 3.020 2.734
H 1.711 -2.895 0.001
C 0.904 0.341 -2.169
C -0.208 -0.257 -0.144